Geometry and vibrations, calculated (isolated molecules, Å, at the energy minimum)

CO[C@@H](O)S, C2H6O2S

11
CO[C@@H](O)S
C 0.707 -1.488 0.326
H 1.423 -1.922 1.015
H -0.284 -1.898 0.514
S 0.333 2.338 -0.068
C -0.141 0.597 -0.293
H -0.004 0.291 -1.331
H -1.654 0.723 0.865
H 1.005 -1.715 -0.700
H -0.632 2.802 -0.868
O 0.729 -0.085 0.550
O -1.481 0.357 -0.009

Frequencies (harmonic, cm-1): 103, 180, 252, 272, 326, 389, 470, 579, 799, 893, 1009, 1096, 1140, 1185, 1225, 1251, 1352, 1434, 1481, 1500, 1521, 2715, 3026, 3068, 3104, 3162, 3790
Zero-point energy: 223.2 kJ/mol
Entropy at 298.15 K (vibrations below 60 cm^-1 counted as 60): 331.8 J/(mol K)
Rotational constants (GHz): 7.473, 2.646, 2.083

N#C[C@@H](O)S, C2H3NOS

8
N#C[C@@H](O)S
S -0.903 0.962 1.010
H 0.015 0.725 -1.607
C 0.290 -0.088 0.119
N -0.929 -2.376 -0.326
H 1.157 -0.259 0.750
C -0.385 -1.378 -0.112
H -0.015 1.939 1.231
O 0.770 0.475 -1.065

Frequencies (harmonic, cm-1): 160, 217, 273, 317, 400, 481, 583, 725, 869, 995, 1102, 1222, 1300, 1427, 2290, 2706, 3126, 3806
Zero-point energy: 131.6 kJ/mol
Entropy at 298.15 K (vibrations below 60 cm^-1 counted as 60): 318.3 J/(mol K)
Rotational constants (GHz): 6.084, 3.154, 2.205

O=C[C@@H](O)S, C2H4O2S

9
O=C[C@@H](O)S
H -0.138 1.653 -0.146
O 0.140 -1.242 -1.342
H 1.629 0.086 -1.015
C -0.233 0.594 0.104
C 0.595 -0.241 -0.844
O -1.559 0.207 0.084
S 0.585 0.467 1.735
H -1.579 -0.651 -0.364
H 0.560 -0.872 1.787

Frequencies (harmonic, cm-1): 112, 262, 310, 322, 379, 470, 641, 786, 885, 908, 1035, 1145, 1261, 1306, 1386, 1441, 1765, 2693, 3017, 3071, 3704
Zero-point energy: 160.9 kJ/mol
Entropy at 298.15 K (vibrations below 60 cm^-1 counted as 60): 319.1 J/(mol K)
Rotational constants (GHz): 6.887, 2.933, 2.311

OC(O)S, CH4O2S

8
OC(O)S
H 0.424 -1.332 -0.913
H 1.646 1.328 -0.700
O -1.452 -0.035 0.173
C -0.064 0.083 0.272
O 0.594 -1.111 0.009
S 0.329 1.401 -0.917
H -1.725 -0.708 0.802
H 0.248 0.373 1.274

Frequencies (harmonic, cm-1): 206, 318, 341, 357, 473, 585, 730, 908, 1053, 1125, 1221, 1286, 1397, 1441, 2717, 3095, 3792, 3824
Zero-point energy: 148.7 kJ/mol
Entropy at 298.15 K (vibrations below 60 cm^-1 counted as 60): 300.3 J/(mol K)
Rotational constants (GHz): 9.541, 4.826, 3.465

O[C@@H](S)C(F)(F)F, C2H3F3OS

10
O[C@@H](S)C(F)(F)F
H -0.956 0.959 -0.793
F 1.018 -0.365 1.445
O 0.804 -0.013 -1.317
C -0.289 0.157 -0.463
H -0.387 -2.088 0.186
H 0.506 -0.523 -2.073
C 0.283 0.593 0.881
F -0.696 0.916 1.725
F 1.059 1.665 0.730
S -1.343 -1.300 -0.320

Frequencies (harmonic, cm-1): 82, 193, 214, 252, 302, 346, 389, 456, 533, 581, 670, 740, 867, 973, 1124, 1168, 1221, 1265, 1312, 1327, 1444, 2703, 3049, 3835
Zero-point energy: 149.8 kJ/mol
Entropy at 298.15 K (vibrations below 60 cm^-1 counted as 60): 355.4 J/(mol K)
Rotational constants (GHz): 3.191, 1.774, 1.458

O[C@@H](S)C1CC1, C4H8OS

14
O[C@@H](S)C1CC1
H -1.225 0.030 2.019
H 1.209 -0.644 2.190
O 0.199 -0.842 -1.506
H -1.805 1.229 -1.138
C 0.315 0.445 0.479
C 0.421 0.462 -1.019
C -0.744 -0.382 1.146
H 1.411 0.822 -1.318
H 0.544 1.398 0.932
H -1.368 -0.991 0.510
C 0.703 -0.784 1.247
H 1.007 -1.646 0.674
H 0.044 -0.774 -2.451
S -0.711 1.678 -1.767

Frequencies (harmonic, cm-1): 91, 207, 249, 272, 307, 377, 410, 585, 678, 789, 820, 835, 906, 958, 1014, 1035, 1057, 1087, 1139, 1173, 1208, 1221, 1258, 1325, 1381, 1437, 1465, 1515, 2696, 3022, 3152, 3157, 3187, 3242, 3256, 3839
Zero-point energy: 301.2 kJ/mol
Entropy at 298.15 K (vibrations below 60 cm^-1 counted as 60): 342.3 J/(mol K)
Rotational constants (GHz): 5.433, 1.932, 1.669